# Bond dissociation enthalpies, calculated (isolated molecules, 298.15 K, ±0.5 kcal/mol)

## C1=C(c2cccs2)CC1

bond: radicals formed, bond dissociation enthalpy (kcal/mol)
C-C: [C]1=CCC1 + [c]1cccs1, 125.9
C-H: [c]1ccc(C2=CCC2)s1 + [H] (hydrogen atom), 117.5
C-H: [c]1ccsc1C1=CCC1 + [H] (hydrogen atom), 115.8
C-H: [c]1csc(C2=CCC2)c1 + [H] (hydrogen atom), 115.5
C-H: [C]1=C(c2cccs2)CC1 + [H] (hydrogen atom), 112.1
C-H: [CH]1CC=C1c1cccs1 + [H] (hydrogen atom), 92.7
C-H: [CH]1C=C(c2cccs2)C1 + [H] (hydrogen atom), 85.1

## C1=CC(C2CO2)C1

C-H: [C]1=CCC1C1CO1 + [H] (hydrogen atom), 111.7
C-H: [C]1=CC(C2CO2)C1 + [H] (hydrogen atom), 111.6
C-H: [CH]1OC1C1C=CC1 + [H] (hydrogen atom), 103.6
C-H: C1=CC([C]2CO2)C1 + [H] (hydrogen atom), 102.3
C-H: [CH]1C=CC1C1CO1 + [H] (hydrogen atom), 91.0
C-H: C1=C[C](C2CO2)C1 + [H] (hydrogen atom), 88.2
C-C: [CH]1C=CC1 + [CH]1CO1, 87.4